## Calculated acidities (gas phase, 298.15 K, machine-learned potential, ±0.5 kcal/mol)

### OB(O)CC#COC(F)(F)F

ion formed: atom | deprotonation enthalpy (kcal/mol)
- [O-]B(O)CC#COC(F)(F)F: O | 351.9

### CSC1CCC(Cc2ccccc2)CNC1

- CSC1CCC(Cc2ccccc2)C[N-]C1: N | 379.6

### C#CC(O)C(O)C=O

- C#CC(O)C([O-])C=O: O | 347.7
- C#CC([O-])C(O)C=O: O | 348.0
- C#CC(O)[C-](O)C=O: C | 350.9
- [C-]#CC(O)C(O)C=O: C | 362.7

### OCC(CO)CF

- [O-]CC(CO)CF: O | 355.6